# Calculated reaction energies (isolated molecules, 298.15 K, machine-learned potential, ±3 kJ/mol)

reaction: type; heat of reaction (kJ/mol)
- COC(C)(O)Cc1ccc(Br)cc1 → CC(=O)Cc1ccc(Br)cc1 + CO (methanol): reverse of the addition of methanol to the carbonyl group; 44
- O=C(CCl)Cc1ccc(Br)cc1 + Cl (hydrogen chloride) → CC(=O)Cc1ccc(Br)cc1 + ClCl (chlorine): reverse of the chlorination of a saturated carbon; 106
- CC=O (acetaldehyde) + CCc1ccc(Br)cc1 → CC(=O)Cc1ccc(Br)cc1 + C (methane): reverse of the exchange of groups with methane; -37
- CC(O)Cc1ccc(Br)cc1 → CC(=O)Cc1ccc(Br)cc1 + [H][H] (hydrogen): reverse of the hydrogenation of the C=O bond; 65
- CC(=O)C(Cl)c1ccc(Br)cc1 + Cl (hydrogen chloride) → CC(=O)Cc1ccc(Br)cc1 + ClCl (chlorine): reverse of the chlorination of a saturated carbon; 113
- CC(=O)Cc1ccc(Cl)cc1 + Br (hydrogen bromide) → CC(=O)Cc1ccc(Br)cc1 + Cl (hydrogen chloride): reverse of the exchange of bromine for chlorine; -4
- CC(=O)Cc1ccc(Br)cc1Cl + Cl (hydrogen chloride) → CC(=O)Cc1ccc(Br)cc1 + ClCl (chlorine): reverse of the chlorination of the aromatic ring; 122
- CC(=O)Cc1ccc(Br)c([N+](=O)[O-])c1 + O (water) → CC(=O)Cc1ccc(Br)cc1 + O[N+](=O)[O-] (nitric acid): reverse of the nitration of the aromatic ring with nitric acid; 97
- CC(Cc1ccc(C(F)(F)F)cc1)=NO + O (water) → CC(=O)Cc1ccc(C(F)(F)F)cc1 + NO (hydroxylamine): reverse of the oxime formation; 49
- CC(=O)Cc1ccc(C(F)(F)F)c(Cl)c1 + Cl (hydrogen chloride) → CC(=O)Cc1ccc(C(F)(F)F)cc1 + ClCl (chlorine): reverse of the chlorination of the aromatic ring; 109
- CC(O)(C#N)Cc1ccc(C(F)(F)F)cc1 → CC(=O)Cc1ccc(C(F)(F)F)cc1 + C#N (hydrogen cyanide): reverse of the addition of hydrogen cyanide to the carbonyl group; 51
- COC(C)(O)Cc1ccc(C(F)(F)F)cc1 → CC(=O)Cc1ccc(C(F)(F)F)cc1 + CO (methanol): reverse of the addition of methanol to the carbonyl group; 41
- CN=C(C)Cc1ccc(C(F)(F)F)cc1 + O (water) → CC(=O)Cc1ccc(C(F)(F)F)cc1 + CN (methylamine): reverse of the imine formation with methylamine; 5
- CC(=O)Cc1ccc(C(F)(F)F)c([N+](=O)[O-])c1 + O (water) → CC(=O)Cc1ccc(C(F)(F)F)cc1 + O[N+](=O)[O-] (nitric acid): reverse of the nitration of the aromatic ring with nitric acid; 92
- CC(O)(O)Cc1ccc(C(F)(F)F)cc1 → CC(=O)Cc1ccc(C(F)(F)F)cc1 + O (water): reverse of the hydration of the carbonyl group; 30
- CC(=O)Cc1ccc(C(F)(F)F)cc1[N+](=O)[O-] + O (water) → CC(=O)Cc1ccc(C(F)(F)F)cc1 + O[N+](=O)[O-] (nitric acid): reverse of the nitration of the aromatic ring with nitric acid; 116
- CC(O)(C#N)Cc1ccc(CC#N)cc1 → CC(=O)Cc1ccc(CC#N)cc1 + C#N (hydrogen cyanide): reverse of the addition of hydrogen cyanide to the carbonyl group; 52
- CC(O)Cc1ccc(CC#N)cc1 → CC(=O)Cc1ccc(CC#N)cc1 + [H][H] (hydrogen): reverse of the hydrogenation of the C=O bond; 62
- CC(Cc1ccc(CC#N)cc1)=NO + O (water) → CC(=O)Cc1ccc(CC#N)cc1 + NO (hydroxylamine): reverse of the oxime formation; 48
- CC (ethane) + N#CCc1ccc(CC=O)cc1 → CC(=O)Cc1ccc(CC#N)cc1 + C (methane): reverse of the exchange of groups with methane; -46
- C#N (hydrogen cyanide) + CCc1ccc(CC(C)=O)cc1 → CC(=O)Cc1ccc(CC#N)cc1 + C (methane): reverse of the exchange of groups with methane; -36
- CC(=O)Cc1ccc(CC#N)c([N+](=O)[O-])c1 + O (water) → CC(=O)Cc1ccc(CC#N)cc1 + O[N+](=O)[O-] (nitric acid): reverse of the nitration of the aromatic ring with nitric acid; 114
- CC(=O)Cc1ccc(CC#N)cc1Cl + Cl (hydrogen chloride) → CC(=O)Cc1ccc(CC#N)cc1 + ClCl (chlorine): reverse of the chlorination of the aromatic ring; 123
- CC(=O)Cc1ccc(CC(N)=O)cc1 → CC(=O)Cc1ccc(CC#N)cc1 + O (water): reverse of the addition of water to the C≡N bond; 77
- CC(O)(O)Cc1ccc(F)cc1 → CC(=O)Cc1ccc(F)cc1 + O (water): reverse of the hydration of the carbonyl group; 30
- CC(=O)Cc1ccc(F)c([N+](=O)[O-])c1 + O (water) → CC(=O)Cc1ccc(F)cc1 + O[N+](=O)[O-] (nitric acid): reverse of the nitration of the aromatic ring with nitric acid; 97
- CC(C)=O (acetone) + Cc1ccc(F)cc1 → CC(=O)Cc1ccc(F)cc1 + C (methane): reverse of the exchange of groups with methane; -8
- CC(O)(C#N)Cc1ccc(F)cc1 → CC(=O)Cc1ccc(F)cc1 + C#N (hydrogen cyanide): reverse of the addition of hydrogen cyanide to the carbonyl group; 52
- CC (ethane) + O=CCc1ccc(F)cc1 → CC(=O)Cc1ccc(F)cc1 + C (methane): reverse of the exchange of groups with methane; -43
- CC(O)Cc1ccc(F)cc1 → CC(=O)Cc1ccc(F)cc1 + [H][H] (hydrogen): reverse of the hydrogenation of the C=O bond; 65
- CC(=O)Cc1ccc(F)cc1[N+](=O)[O-] + O (water) → CC(=O)Cc1ccc(F)cc1 + O[N+](=O)[O-] (nitric acid): reverse of the nitration of the aromatic ring with nitric acid; 118
- CC(Cc1ccc(F)cc1)=NO + O (water) → CC(=O)Cc1ccc(F)cc1 + NO (hydroxylamine): reverse of the oxime formation; 48
- CC(=O)O (acetic acid) + Nc1ccc(C(=O)OO)cc1 → CC(=O)Nc1ccc(C(=O)OO)cc1 + O (water): reverse of the hydrolysis of the C(=O)-N bond; 0
- O=C(CCl)Nc1ccc(C(=O)OO)cc1 + Cl (hydrogen chloride) → CC(=O)Nc1ccc(C(=O)OO)cc1 + ClCl (chlorine): reverse of the chlorination of a saturated carbon; 111
- CC(=O)Nc1ccc(C(=O)OO)cc1Cl + Cl (hydrogen chloride) → CC(=O)Nc1ccc(C(=O)OO)cc1 + ClCl (chlorine): reverse of the chlorination of the aromatic ring; 123
- CC(=O)Nc1ccc(C(=O)O)cc1 + O (water) → CC(=O)Nc1ccc(C(=O)OO)cc1 + [H][H] (hydrogen): reverse of the reduction of the hydroperoxide with hydrogen; 329
- CC(=O)Nc1ccc(C(=O)OO)c([N+](=O)[O-])c1 + O (water) → CC(=O)Nc1ccc(C(=O)OO)cc1 + O[N+](=O)[O-] (nitric acid): reverse of the nitration of the aromatic ring with nitric acid; 91
- CC(=O)Nc1ccc(C(=O)O)cc1 + CS(C)=O (dimethyl sulfoxide) → CC(=O)Nc1ccc(C(=O)OO)cc1 + CSC (dimethyl sulfide): reverse of the oxidation of dimethyl sulfide by the hydroperoxide; 202
- CC(=O)Nc1ccc(C(=O)OO)cc1[N+](=O)[O-] + O (water) → CC(=O)Nc1ccc(C(=O)OO)cc1 + O[N+](=O)[O-] (nitric acid): reverse of the nitration of the aromatic ring with nitric acid; 119
- CC(=O)Nc1ccc(C(=O)OO)c(Cl)c1 + Cl (hydrogen chloride) → CC(=O)Nc1ccc(C(=O)OO)cc1 + ClCl (chlorine): reverse of the chlorination of the aromatic ring; 100
- CC (ethane) + CC(C)(C)c1ccc(NC=O)cc1 → CC(=O)Nc1ccc(C(C)(C)C)cc1 + C (methane): reverse of the exchange of groups with methane; -36
- CC(=O)Nc1ccc(C(C)(C)C)cc1[N+](=O)[O-] + O (water) → CC(=O)Nc1ccc(C(C)(C)C)cc1 + O[N+](=O)[O-] (nitric acid): reverse of the nitration of the aromatic ring with nitric acid; 132
- CC(C)(C)c1ccc(NC(=O)CCl)cc1 + Cl (hydrogen chloride) → CC(=O)Nc1ccc(C(C)(C)C)cc1 + ClCl (chlorine): reverse of the chlorination of a saturated carbon; 114
- CC(=O)Nc1ccc(C(C)(C)C)c(Cl)c1 + Cl (hydrogen chloride) → CC(=O)Nc1ccc(C(C)(C)C)cc1 + ClCl (chlorine): reverse of the chlorination of the aromatic ring; 109
- CC(=O)Nc1ccc(C(C)(C)C)cc1Cl + Cl (hydrogen chloride) → CC(=O)Nc1ccc(C(C)(C)C)cc1 + ClCl (chlorine): reverse of the chlorination of the aromatic ring; 129
- CC(=O)O (acetic acid) + CC(C)(C)c1ccc(N)cc1 → CC(=O)Nc1ccc(C(C)(C)C)cc1 + O (water): reverse of the hydrolysis of the C(=O)-N bond; -7
- CC(=O)Nc1ccc(C(C)(C)C)c([N+](=O)[O-])c1 + O (water) → CC(=O)Nc1ccc(C(C)(C)C)cc1 + O[N+](=O)[O-] (nitric acid): reverse of the nitration of the aromatic ring with nitric acid; 100
- CC(=O)Nc1ccc(C(C)(C)CCl)cc1 + Cl (hydrogen chloride) → CC(=O)Nc1ccc(C(C)(C)C)cc1 + ClCl (chlorine): reverse of the chlorination of a saturated carbon; 120
- CC(=O)Nc1ccc(C(C)=O)c([N+](=O)[O-])c1 + O (water) → CC(=O)Nc1ccc(C(C)=O)cc1 + O[N+](=O)[O-] (nitric acid): reverse of the nitration of the aromatic ring with nitric acid; 98
- CC(=O)Nc1ccc(C)cc1 + CC=O (acetaldehyde) → CC(=O)Nc1ccc(C(C)=O)cc1 + C (methane): reverse of the exchange of groups with methane; -48
- CC(=O)Nc1ccc(C(C)=NO)cc1 + O (water) → CC(=O)Nc1ccc(C(C)=O)cc1 + NO (hydroxylamine): reverse of the oxime formation; 39
- CC(=O)Nc1ccc(C(C)=O)cc1Cl + Cl (hydrogen chloride) → CC(=O)Nc1ccc(C(C)=O)cc1 + ClCl (chlorine): reverse of the chlorination of the aromatic ring; 126
- COC(C)(O)c1ccc(NC(C)=O)cc1 → CC(=O)Nc1ccc(C(C)=O)cc1 + CO (methanol): reverse of the addition of methanol to the carbonyl group; 26
- CC(=O)Nc1ccc(C(=O)CCl)cc1 + Cl (hydrogen chloride) → CC(=O)Nc1ccc(C(C)=O)cc1 + ClCl (chlorine): reverse of the chlorination of a saturated carbon; 101
- CC(=O)Nc1ccc(C(C)(O)O)cc1 → CC(=O)Nc1ccc(C(C)=O)cc1 + O (water): reverse of the hydration of the carbonyl group; 9
- CC(=O)c1ccc(NC(=O)CCl)cc1 + Cl (hydrogen chloride) → CC(=O)Nc1ccc(C(C)=O)cc1 + ClCl (chlorine): reverse of the chlorination of a saturated carbon; 112
- CC(=O)Nc1ccc(C2CC2)c(Cl)c1 + Cl (hydrogen chloride) → CC(=O)Nc1ccc(C2CC2)cc1 + ClCl (chlorine): reverse of the chlorination of the aromatic ring; 122
- CC(=O)Nc1ccc(C2CC2)cc1[N+](=O)[O-] + O (water) → CC(=O)Nc1ccc(C2CC2)cc1 + O[N+](=O)[O-] (nitric acid): reverse of the nitration of the aromatic ring with nitric acid; 131
- CC(=O)Nc1ccc(C2CC2)c([N+](=O)[O-])c1 + O (water) → CC(=O)Nc1ccc(C2CC2)cc1 + O[N+](=O)[O-] (nitric acid): reverse of the nitration of the aromatic ring with nitric acid; 117
- CCCc1ccc(NC(C)=O)cc1 → CC(=O)Nc1ccc(C2CC2)cc1 + [H][H] (hydrogen): reverse of the opening of the three-membered ring with hydrogen; 150
- CC(=O)Nc1ccc(C2CC2)cc1Cl + Cl (hydrogen chloride) → CC(=O)Nc1ccc(C2CC2)cc1 + ClCl (chlorine): reverse of the chlorination of the aromatic ring; 128
- CC(=O)Nc1ccc(C(C)C)cc1 → CC(=O)Nc1ccc(C2CC2)cc1 + [H][H] (hydrogen): reverse of the opening of the three-membered ring with hydrogen; 153
- O=C(CCl)Nc1ccc(C2CC2)cc1 + Cl (hydrogen chloride) → CC(=O)Nc1ccc(C2CC2)cc1 + ClCl (chlorine): reverse of the chlorination of a saturated carbon; 114
- CC(=O)Nc1ccc(C2(Cl)CC2)cc1 + Cl (hydrogen chloride) → CC(=O)Nc1ccc(C2CC2)cc1 + ClCl (chlorine): reverse of the chlorination of a saturated carbon; 120